**Geometry (calculated, isolated molecules, Å, at the energy minimum)**

26
C10H13NO2
C -1.52 -1.66 -0.14
H 0.00 0.75 -1.73
C 2.20 0.18 -0.02
H 0.00 -3.14 0.14
H 1.69 0.93 1.93
C -0.23 0.37 -0.73
O -2.75 -2.20 -0.34
H 1.08 -1.30 -1.11
H 1.25 2.73 -0.50
O 0.56 -1.29 0.88
H -4.39 -1.49 -1.40
C -3.38 -1.27 -1.11
C -0.43 -2.28 0.66
C 0.93 2.29 0.45
H -1.17 2.21 -0.13
H 2.94 -0.53 0.35
H -0.73 1.15 1.20
H 2.94 1.86 1.10
N -2.67 -0.23 -1.40
H -0.78 -2.60 1.64
C 0.92 -0.57 -0.31
C 2.00 1.33 0.96
H 2.57 0.58 -0.97
H 0.78 3.11 1.15
C -0.39 1.55 0.24
C -1.45 -0.48 -0.78
SMILES: c1nc2c(o1)CO[C@@H]1CCCC[C@H]21

16
C6H7NOS
H -1.44 2.08 1.57
C 0.21 0.93 -1.54
H -1.86 -0.31 1.31
H 1.12 1.53 -1.57
O 1.19 -1.34 -1.38
C 0.00 -0.77 0.38
H 1.70 -3.23 -0.69
C -0.82 0.02 1.34
N 0.48 -2.06 0.61
C 1.16 -2.33 -0.46
H -0.45 -0.15 2.36
C -0.73 1.50 0.99
S -1.14 1.84 -0.74
H -0.11 0.75 -2.57
C 0.43 -0.35 -0.82
H 0.27 1.88 1.20
SMILES: c1nc2c(o1)CSCC2

20
C8H9NO2
C 0.43 1.85 -1.39
H -1.49 0.35 -0.39
C -0.66 -1.73 0.68
H 1.47 -0.22 -0.09
H 1.40 2.09 -1.82
H -0.87 0.65 -2.74
C 0.51 0.16 0.29
H 0.72 -0.08 -2.44
C -0.31 -2.43 2.64
H -0.25 2.67 -1.64
H -0.41 -3.13 3.44
H -0.32 2.11 0.67
C -0.58 -0.16 -0.74
N 0.28 -1.28 2.63
O -0.92 -2.80 1.45
C 0.03 -0.79 1.35
C 0.54 1.67 0.16
C -0.09 0.50 -1.99
O -0.89 -1.58 -0.64
H 1.44 2.13 0.56
SMILES: c1nc2c(o1)O[C@@H]1CCC[C@@H]21

20
C7H8N2O3
H -1.72 -0.48 2.35
H -0.16 -0.50 3.21
N -0.29 0.83 1.63
C 0.60 -0.03 -1.22
H -0.50 -2.45 -0.29
N 1.59 -0.55 -2.05
C 2.33 0.47 -2.31
H 3.22 0.52 -2.91
H -1.50 -0.33 -1.33
H -1.85 1.35 0.34
C -0.63 -0.43 2.23
C 0.84 1.27 -1.07
C -0.88 -1.60 0.26
O -0.19 -1.54 1.49
O 1.92 1.67 -1.73
C -0.83 0.97 0.30
H 0.72 0.91 1.58
O -0.02 2.01 -0.35
H -1.95 -1.76 0.45
C -0.71 -0.33 -0.58
SMILES: c1nc2c(o1)O[C@@H]1NCOC[C@H]21

20
C8H9NS2
S 1.29 -1.83 -0.91
N 0.35 -0.44 2.73
H -1.68 1.62 -0.70
C 0.47 0.93 -0.77
C 0.31 0.80 3.11
C 0.43 -0.51 1.35
C 0.47 -1.86 0.71
H -1.55 -0.85 -0.92
H -0.53 -2.27 0.61
H 0.26 1.10 4.14
C -0.94 1.20 -1.38
S 0.36 1.96 1.85
C 0.48 -0.39 -1.59
H -0.87 1.82 -2.27
H -1.49 -0.58 -2.68
H 1.05 -2.54 1.33
H 1.24 1.66 -1.03
H 0.96 -0.21 -2.55
C 0.44 0.68 0.69
C -1.05 -0.30 -1.72
SMILES: c1nc2c(s1)[C@@H]1CC[C@@H]1SC2

20
C8H9NS2
C 0.90 -1.95 -0.48
S -0.93 -0.13 2.59
H -0.50 2.09 -2.66
H -1.75 1.83 -0.47
C -0.71 -1.83 2.73
N -0.11 -2.40 1.72
H 1.73 -2.60 -0.20
C 0.22 -1.46 0.77
H 0.99 2.46 -1.75
H -0.69 -0.08 -1.51
H 1.14 1.36 0.41
C 0.05 1.91 -1.74
H -0.61 3.07 0.11
C -0.16 -0.18 1.06
H -1.07 -2.37 3.59
C 0.24 0.46 -1.29
H 0.19 -2.57 -1.05
C -0.70 2.11 -0.38
C 0.17 0.94 0.15
S 1.60 -0.68 -1.59
SMILES: c1nc2c(s1)[C@@H]1CC[C@H]1SC2